Vibrations of COC/C=N/CF, C4H8FNO (computed, gas phase, harmonic)

Frequencies (harmonic, cm-1): 59, 79, 112, 213, 226, 248, 303, 422, 462, 678, 864, 979, 1024, 1046, 1092, 1113, 1143, 1181, 1190, 1236, 1258, 1294, 1358, 1407, 1432, 1481, 1501, 1506, 1506, 1521, 1744, 2970, 2998, 3044, 3056, 3074, 3110, 3129, 3147
Zero-point energy: 77.5 kcal/mol
Entropy at 298.15 K (vibrations below 60 cm^-1 counted as 60): 374.3 J/(mol K)
Rotational constants (GHz): 9.810, 0.971, 0.910